Calculated positions (Å), relaxed molecules. Atoms in no particular order

{"atoms": ["O", "C", "H", "F", "C", "C", "C", "N", "F", "F", "H", "N", "O", "H", "H", "H"],
 "positions": [[0.179, -0.101, -1.148], [-0.624, 0.889, 1.576], [1.605, 1.56, 0.046], [0.049, -2.038, -2.232], [-0.384, -0.777, -2.159], [-0.16, -0.575, 0.158], [0.702, 0.166, 1.214], [1.854, 0.863, 0.735], [-0.088, -0.168, -3.288], [-1.719, -0.84, -2.045], [2.326, 1.328, 1.497], [-1.319, 0.056, 0.721], [-0.958, 1.788, 2.293], [-2.288, 0.016, 0.451], [-0.161, -1.661, 0.157], [0.986, -0.507, 2.022]]}

Bonds of each atom but hydrogen, with their lengths:
O1: C5 1.340, C6 1.430
C2: C7 1.553, N12 1.381, O13 1.197
F4: C5 1.335
C5: O1 1.340, F4 1.335, F9 1.316, F10 1.341
C6: O1 1.430, C7 1.552, N12 1.435, H15 1.086
C7: C2 1.553, C6 1.552, N8 1.429, H16 1.089
N8: H3 1.011, C7 1.429, H11 1.010
F9: C5 1.316
F10: C5 1.341
N12: C2 1.381, C6 1.435, H14 1.007
O13: C2 1.197

Double bond: C2=O13

SMILES: N[C@H]1C(=O)N[C@H]1OC(F)(F)F

Atoms in the order of the SMILES: N8, C7, C2, O13, N12, C6, O1, C5, F9, F10, F4


{"atoms": ["O", "H", "C", "C", "C", "H", "O", "H", "H", "H", "O", "C", "C", "H", "C", "H", "H", "H", "C", "H", "H", "H", "H", "H", "C"],
 "positions": [[-1.907, -0.592, 2.428], [1.605, 2.66, 0.523], [1.388, -2.411, -0.37], [-1.441, 0.693, 0.466], [1.929, 1.812, -0.065], [-0.381, 2.775, -0.863], [0.13, -1.777, -0.29], [-2.242, -1.291, 0.524], [-2.261, 1.2, -1.393], [2.187, -1.734, -0.05], [-1.507, 1.661, 1.199], [-0.195, 1.838, -1.387], [1.162, 1.313, -1.033], [-1.891, 0.356, 2.628], [-1.519, -0.692, 1.086], [-0.223, -2.269, 1.688], [-0.246, 2.038, -2.459], [-1.108, -0.136, -1.477], [-1.296, 0.836, -1.028], [1.546, -2.692, -1.407], [0.612, -0.724, 1.425], [2.897, 1.388, 0.161], [1.507, 0.451, -1.596], [1.416, -3.308, 0.256], [-0.163, -1.394, 1.034]]}

Bonds of each atom but hydrogen, with their lengths:
O1: H14 0.969, C15 1.401
C3: O7 1.411, H10 1.095, H20 1.086, H24 1.094
C4: O11 1.216, C15 1.519, C19 1.508
C5: H2 1.082, C13 1.332, H22 1.081
O7: C3 1.411, C25 1.409
O11: C4 1.216
C12: H6 1.090, C13 1.497, H17 1.092, C19 1.531
C13: C5 1.332, C12 1.497, H23 1.086
C15: O1 1.401, C4 1.519, H8 1.094, C25 1.528
C19: C4 1.508, H9 1.094, C12 1.531, H18 1.087
C25: O7 1.409, C15 1.528, H16 1.094, H21 1.097

Double bonds: C4=O11, C5=C13

C15 [C@H]: H8, O1, C25 anticlockwise seen from C4

SMILES: C=CCCC(=O)[C@H](O)COC

Atoms in the order of the SMILES: C5, C13, C12, C19, C4, O11, C15, O1, C25, O7, C3